Calculated electron affinities of radicals (gas phase, 298.15 K, from a machine-learned potential, ±2 kJ/mol)

radical: anion; electron affinity (kJ/mol)
[CH2]C(=O)Oc1csc(C)n1: [CH2-]C(=O)Oc1csc(C)n1; 212
[CH2]C(=O)Oc1csc(C2CC2)n1: [CH2-]C(=O)Oc1csc(C2CC2)n1; 212
[CH2]C(=O)Oc1csc(C(C)C)n1: [CH2-]C(=O)Oc1csc(C(C)C)n1; 215
[CH2]C(=O)Oc1csc(Cl)n1: [CH2-]C(=O)Oc1csc(Cl)n1; 233
[CH2]C(=O)Oc1csc(C(N)=O)n1: [CH2-]C(=O)Oc1csc(C(N)=O)n1; 239
[CH2]C(=O)Oc1csc(C(C)=O)n1: [CH2-]C(=O)Oc1csc(C(C)=O)n1; 240
[CH2]C(=O)c1nc(OC(C)=O)cs1: [CH2-]C(=O)c1nc(OC(C)=O)cs1; 244
[CH2]C(=O)Oc1csc(C(F)(F)F)n1: [CH2-]C(=O)Oc1csc(C(F)(F)F)n1; 246
[CH2]C(=O)Oc1csc(C(=O)O)n1: [CH2-]C(=O)Oc1csc(C(=O)O)n1; 259
CC(=O)Oc1csc(C([NH])=O)n1: CC(=O)Oc1csc(C([NH-])=O)n1; 336
CC(=O)Oc1csc(C([O])=O)n1: CC(=O)Oc1csc(C(=O)[O-])n1; 400